**Isomers, computed (isolated molecules, 298.15 K)**

C16H17F3O2S2 (±0.3 kcal/mol)

isomer	relative enthalpy (kcal/mol)
C[C@@]1(C#Cc2cccc(S(C)(=O)=O)c2)CCC[C@H](C(F)(F)F)S1	2.9
C[C@@]1(C#Cc2cccc(S(C)(=O)=O)c2)CCC[C@@H](C(F)(F)F)S1	0.0

C3H5BrFNO2 (±0.4 kcal/mol)

isomer	relative enthalpy (kcal/mol)
O=[N+]([O-])C[C@@H](Br)CF	75.2
O=[N+]([O-])CC[C@@H](F)Br	73.9
N[C@@H](F)C(=O)OCBr	10.1
O=C(NCF)OCBr	2.0
O=C(NCBr)OCF	0.0

C15H12N8O (±1 kcal/mol)

isomer	relative enthalpy (kcal/mol)
C#Cc1nc(N(N)C(=O)Nc2cnc3ccncc3n2)ncc1C	2.3
N#Cc1cnnc(NCc2c[nH]nc2C(=O)c2cncc(N)c2)c1	0.0